Reaction thermochemistry (computed, isolated molecules, 298.15 K, machine-learned potential, ±0.03 eV)

reaction: type; ΔH (eV)
COCNC(=O)OC + ClCl -> COC(=O)NC(Cl)OC + Cl: chlorination of a saturated carbon; -1.372
COCNC(=O)OC + O -> CO + COCNC(=O)O: hydrolysis of the C(=O)-O bond; 0.186
COCNC(=O)OC + ClCl -> COCNC(=O)OCCl + Cl: chlorination of a saturated carbon; -1.260
COCNC(=O)OC + O -> COC(=O)O + COCN: hydrolysis of the C(=O)-N bond; 0.309
COCNC(=O)OCBr + Cl -> COCNC(=O)OCCl + Br: exchange of bromine for chlorine; 0.065
COCNC(=O)OCBr + ClCl -> COC(Cl)NC(=O)OCBr + Cl: chlorination of a saturated carbon; -1.237
COCNC(=O)OCBr + ClCl -> O=C(NCOCCl)OCBr + Cl: chlorination of a saturated carbon; -1.213
COCNC(=O)OCBr + N -> COCNC(=O)OCN + Br: exchange of bromine for amino; -0.072